**Electron affinities of radicals (calculated, isolated molecules, 298.15 K, from a machine-learned potential, ±0.5 kcal/mol)**

radical: anion, electron affinity (kcal/mol)
- [C]#Cn1ncnc1C: [C-]#Cn1ncnc1C, 80.9
- [CH2]S(=O)CS(N)(=O)=O: [CH2-]S(=O)CS(N)(=O)=O, 60.7
- CS(=O)[CH]S(N)(=O)=O: CS(=O)[CH-]S(N)(=O)=O, 71.5
- CS(=O)CS([NH])(=O)=O: CS(=O)CS([NH-])(=O)=O, 86.2
- [O]c1ccc(C(F)F)c2c(F)cccc12: [O-]c1ccc(C(F)F)c2c(F)cccc12, 65.9
- C=CC[N]S(=O)(=O)c1cccc(SC)c1: C=CC[N-]S(=O)(=O)c1cccc(SC)c1, 77.4
- C=CC1CC([N]C(C)=O)CO1: C=CC1CC([N-]C(C)=O)CO1, 67.5
- [CH2]C(=O)NC1COC(C=C)C1: C=CC1CC(NC([CH2-])=O)CO1, 38.8
- COCC=CO[CH]C=O: COCC=CO[CH-]C=O, 45.6
- Cn1nnc(C[NH])n1: Cn1nnc(C[NH-])n1, 23.9
- [CH2]C(=O)C1COC(C(N)=O)C1: [CH2-]C(=O)C1COC(C(N)=O)C1, 59.8
- CC(=O)[C]1COC(C(N)=O)C1: CC(=O)[C-]1COC(C(N)=O)C1, 47.1
- CC(=O)C1CO[C](C(N)=O)C1: CC(=O)C1CO[C-](C(N)=O)C1, 29.3
- CC(=O)C1COC(C([NH])=O)C1: CC(=O)C1COC(C([NH-])=O)C1, 73.4